Enthalpies of isomers (computed, isolated molecules, 298.15 K)

C6H11NO3 (±0.2 kcal/mol)

| isomer | ΔH relative to the lowest isomer listed (kcal/mol) |
| --- | --- |
| C1N[C@H]2OCOC[C@@H]2CO1 | 0.7 |
| C1N[C@H]2OCOC[C@H]2CO1 | 0.0 |

C5H10N2O2S (±0.5 kcal/mol)

| isomer | ΔH relative to the lowest isomer listed (kcal/mol) |
| --- | --- |
| CN(C)CC(=O)O/N=C\S | 71.1 |
| CN(C)/C=N/OC(=O)CS | 64.8 |
| NCCC(=O)SCC(N)=O | 7.5 |
| CC(=O)NCNC(=O)CS | 0.9 |
| CSCC(=O)NCC(N)=O | 0.2 |
| CSCNC(=O)CC(N)=O | 0.0 |